# Vibrations, calculated (gas phase, harmonic)

## Nc1ccc(NC(=S)Nc2ccccc2)cc1, C13H13N3S

Harmonic vibrations (cm^-1): 17, 24, 35, 47, 82, 124, 164, 237, 269, 294, 302, 341, 360, 414, 419, 424, 455, 468, 500, 522, 531, 562, 603, 623, 634, 652, 670, 702, 723, 758, 782, 811, 830, 841, 844, 874, 916, 942, 966, 975, 980, 1000, 1018, 1032, 1050, 1087, 1104, 1143, 1172, 1189, 1198, 1210, 1253, 1288, 1309, 1321, 1329, 1351, 1358, 1374, 1467, 1478, 1518, 1536, 1560, 1581, 1631, 1646, 1653, 1657, 1676, 3171, 3178, 3178, 3187, 3197, 3197, 3199, 3210, 3237, 3569, 3574, 3625, 3678
Zero-point energy: 150.3 kcal/mol
Entropy at 298.15 K (vibrations below 60 cm^-1 counted as 60): 518.4 J/(mol K)
Rotational constants (GHz): 0.719, 0.226, 0.185

## N[C@H]([C@H]1[C@@H]2SC[C@@H](C=O)[C@H]2[C@]1(O)CO)[C@H](Cc1ncno1)NO, C13H20N4O5S

Harmonic vibrations (cm^-1): 27, 40, 46, 51, 65, 85, 98, 109, 124, 136, 148, 158, 174, 196, 230, 250, 274, 279, 282, 305, 320, 322, 329, 359, 366, 381, 404, 429, 489, 492, 538, 547, 600, 625, 646, 666, 692, 697, 710, 733, 752, 780, 788, 814, 830, 864, 883, 908, 924, 928, 941, 968, 974, 982, 987, 999, 1013, 1026, 1034, 1049, 1066, 1074, 1084, 1088, 1127, 1132, 1141, 1156, 1165, 1180, 1192, 1206, 1212, 1228, 1248, 1260, 1264, 1277, 1290, 1294, 1310, 1318, 1332, 1343, 1350, 1368, 1385, 1388, 1407, 1419, 1420, 1430, 1454, 1468, 1473, 1485, 1498, 1500, 1504, 1524, 1635, 1658, 1774, 2973, 2990, 2998, 3000, 3013, 3044, 3054, 3070, 3086, 3100, 3110, 3140, 3147, 3274, 3481, 3482, 3500, 3562, 3636, 3826
Zero-point energy: 219.4 kcal/mol
Entropy at 298.15 K (vibrations below 60 cm^-1 counted as 60): 645.4 J/(mol K)
Rotational constants (GHz): 0.273, 0.250, 0.171

## CC(=O)c1nc(-c2ccccc2)cs1, C11H9NOS

Harmonic vibrations (cm^-1): 29, 55, 85, 95, 113, 172, 186, 273, 290, 336, 390, 408, 461, 501, 521, 605, 624, 627, 652, 691, 703, 737, 764, 797, 858, 870, 921, 937, 950, 991, 1008, 1018, 1045, 1048, 1082, 1085, 1102, 1174, 1200, 1232, 1296, 1315, 1335, 1366, 1403, 1466, 1475, 1479, 1484, 1523, 1560, 1631, 1655, 1747, 3057, 3130, 3172, 3179, 3186, 3196, 3206, 3213, 3253
Zero-point energy: 108.6 kcal/mol
Entropy at 298.15 K (vibrations below 60 cm^-1 counted as 60): 464.3 J/(mol K)
Rotational constants (GHz): 1.527, 0.330, 0.274

## COC(=O)N1C[C@H]1C(C)=O, C6H9NO3

Harmonic vibrations (cm^-1): 40, 85, 106, 142, 152, 180, 200, 257, 311, 337, 370, 526, 566, 594, 664, 784, 806, 831, 953, 958, 988, 1011, 1059, 1082, 1115, 1137, 1169, 1189, 1208, 1222, 1255, 1370, 1392, 1430, 1473, 1482, 1484, 1497, 1506, 1510, 1775, 1808, 3042, 3066, 3112, 3132, 3151, 3169, 3173, 3179, 3237
Zero-point energy: 94.8 kcal/mol
Entropy at 298.15 K (vibrations below 60 cm^-1 counted as 60): 420.7 J/(mol K)
Rotational constants (GHz): 2.074, 1.141, 0.889

## COC[C@H]1C=CCC[C@H]1CO, C9H16O2

Harmonic vibrations (cm^-1): 70, 76, 136, 145, 180, 213, 230, 236, 270, 310, 375, 402, 462, 516, 533, 574, 596, 708, 742, 806, 892, 920, 941, 971, 995, 999, 1016, 1038, 1078, 1086, 1119, 1123, 1148, 1164, 1180, 1188, 1224, 1230, 1242, 1266, 1280, 1309, 1313, 1358, 1376, 1389, 1392, 1413, 1424, 1429, 1445, 1482, 1484, 1497, 1499, 1507, 1513, 1526, 1703, 2982, 2994, 3002, 3015, 3018, 3020, 3027, 3040, 3061, 3064, 3072, 3082, 3143, 3144, 3169, 3765
Zero-point energy: 152.0 kcal/mol
Entropy at 298.15 K (vibrations below 60 cm^-1 counted as 60): 433.6 J/(mol K)
Rotational constants (GHz): 1.639, 0.798, 0.627

## CC(=O)[C@H]1CCOC1=O, C6H8O3

Harmonic vibrations (cm^-1): 68, 94, 149, 168, 194, 278, 360, 468, 527, 572, 669, 688, 704, 806, 858, 920, 954, 976, 1036, 1055, 1093, 1114, 1192, 1197, 1216, 1250, 1278, 1333, 1358, 1403, 1409, 1476, 1485, 1487, 1533, 1776, 1834, 3044, 3081, 3086, 3105, 3117, 3144, 3156, 3170
Zero-point energy: 85.6 kcal/mol
Entropy at 298.15 K (vibrations below 60 cm^-1 counted as 60): 380.9 J/(mol K)
Rotational constants (GHz): 2.391, 1.639, 1.152